**Tautomeric equilibria (calculated, isolated molecules, 298.15 K, ±2 kJ/mol)**

tautomer A,tautomer B,ΔH (A to B) (kJ/mol),ΔG (A to B) (kJ/mol)
COCCC(=S)OCC1CC1,COCC=C(S)OCC1CC1,57.5,54.1